Computed conformers of CC(C)[C@@H]1N[C@@H](Br)C[C@]2(NN)O[C@H](Cl)CCC[C@@H]12 (isolated molecules, atoms numbered as in the SMILES, hydrogens last, ±0.1 kcal/mol):

conformer: shape | energy above the lowest (kcal/mol)
1: C1-C2-C4-N5 67°; C8-C9-N10-N11 -48°; C9-N10-N11-H32 -151°; C2 on C4 equatorial; Br7 on C6 axial; N10 on C9 axial; O12 on C9 equatorial; C17 on C18 equatorial | 0.00
2: C1-C2-C4-N5 65°; C8-C9-N10-N11 -57°; C9-N10-N11-H32 92°; C2 on C4 equatorial; Br7 on C6 axial; N10 on C9 axial; O12 on C9 equatorial; C17 on C18 equatorial | 2.46
3: C1-C2-C4-N5 88°; C8-C9-N10-N11 -45°; C9-N10-N11-H32 97°; C2 on C4 equatorial; Br7 on C6 axial; N10 on C9 axial; O12 on C9 equatorial; C17 on C18 equatorial | 4.46
4: C1-C2-C4-N5 -54°; C8-C9-N10-N11 -50°; C9-N10-N11-H32 -173°; C2 on C4 equatorial; Br7 on C6 axial; N10 on C9 axial; O12 on C9 equatorial; C17 on C18 equatorial | 5.11